**Computed bond dissociation enthalpies (isolated molecules, 298.15 K, machine-learned potential, ±1.9 kJ/mol)**

**CCC(=O)OCBr**

| bond | radicals formed | bond dissociation enthalpy (kJ/mol) |
| --- | --- | --- |
| C-Br | [CH2]OC(=O)CC + [Br] | 276.8 |
| C-C | [CH3] + [CH2]C(=O)OCBr | 354.5 |
| C-O | CCC([O])=O + [CH2]Br | 355.2 |
| C-C | [CH2]C + O=[C]OCBr | 389.0 |
| C-H | C[CH]C(=O)OCBr + [H] | 391.0 |
| C-O | CC[C]=O + [O]CBr | 396.1 |
| C-H | CCC(=O)O[CH]Br + [H] | 407.9 |
| C-H | [CH2]CC(=O)OCBr + [H] | 418.5 |

**CCC(=O)OCC(=O)O**

| bond | radicals formed | bond dissociation enthalpy (kJ/mol) |
| --- | --- | --- |
| C-O | CCC([O])=O + [CH2]C(=O)O | 347.3 |
| C-C | [CH3] + [CH2]C(=O)OCC(=O)O | 363.8 |
| C-C | [CH2]OC(=O)CC + O=[C]O | 376.0 |
| C-H | CCC(=O)O[CH]C(=O)O + [H] | 391.8 |
| C-H | C[CH]C(=O)OCC(=O)O + [H] | 395.7 |
| C-C | [CH2]C + O=[C]OCC(=O)O | 399.7 |
| C-O | CC[C]=O + [O]CC(=O)O | 423.4 |
| C-H | [CH2]CC(=O)OCC(=O)O + [H] | 426.4 |
| C-O | CCC(=O)OC[C]=O + [OH] | 456.9 |
| O-H | CCC(=O)OCC([O])=O + [H] | 465.7 |

**CCC(=O)OCC(N)=O**

| bond | radicals formed | bond dissociation enthalpy (kJ/mol) |
| --- | --- | --- |
| C-O | CCC([O])=O + [CH2]C(N)=O | 355.2 |
| C-C | [CH2]OC(=O)CC + N[C]=O | 358.9 |
| C-C | [CH3] + [CH2]C(=O)OCC(N)=O | 363.3 |
| C-H | CCC(=O)O[CH]C(N)=O + [H] | 387.7 |
| C-H | C[CH]C(=O)OCC(N)=O + [H] | 392.4 |
| C-C | [CH2]C + NC(=O)CO[C]=O | 394.3 |
| C-O | CC[C]=O + NC(=O)C[O] | 410.3 |
| C-N | CCC(=O)OC[C]=O + [NH2] | 418.0 |
| C-H | [CH2]CC(=O)OCC(N)=O + [H] | 426.7 |
| N-H | CCC(=O)OCC([NH])=O + [H] | 474.0 |

**CCC(=O)OCCCl**

| bond | radicals formed | bond dissociation enthalpy (kJ/mol) |
| --- | --- | --- |
| C-Cl | [CH2]COC(=O)CC + [Cl] | 354.6 |
| C-C | [CH3] + [CH2]C(=O)OCCCl | 362.9 |
| C-C | [CH2]OC(=O)CC + [CH2]Cl | 366.2 |
| C-O | CCC([O])=O + [CH2]CCl | 368.8 |
| C-H | C[CH]C(=O)OCCCl + [H] | 391.4 |
| C-C | [CH2]C + O=[C]OCCCl | 394.2 |
| C-H | CCC(=O)O[CH]CCl + [H] | 403.0 |
| C-H | CCC(=O)OC[CH]Cl + [H] | 408.3 |
| C-O | CC[C]=O + [O]CCCl | 417.2 |
| C-H | [CH2]CC(=O)OCCCl + [H] | 426.2 |

**CCC(=O)OCCN**

| bond | radicals formed | bond dissociation enthalpy (kJ/mol) |
| --- | --- | --- |
| C-C | [CH2]OC(=O)CC + [CH2]N | 346.3 |
| C-C | [CH3] + [CH2]C(=O)OCCN | 362.6 |
| C-N | [CH2]COC(=O)CC + [NH2] | 364.5 |
| C-H | CCC(=O)OC[CH]N + [H] | 377.0 |
| C-O | CCC([O])=O + [CH2]CN | 377.8 |
| C-C | [CH2]C + NCCO[C]=O | 389.9 |
| C-H | C[CH]C(=O)OCCN + [H] | 391.7 |
| C-H | CCC(=O)O[CH]CN + [H] | 415.0 |
| C-O | CC[C]=O + NCC[O] | 417.9 |
| N-H | CCC(=O)OCC[NH] + [H] | 422.7 |
| C-H | [CH2]CC(=O)OCCN + [H] | 426.0 |

**CCC(=O)OCCO**

| bond | radicals formed | bond dissociation enthalpy (kJ/mol) |
| --- | --- | --- |
| C-C | [CH3] + [CH2]C(=O)OCCO | 362.8 |
| C-C | [CH2]OC(=O)CC + [CH2]O | 365.0 |
| C-O | CCC([O])=O + [CH2]CO | 378.3 |
| C-H | CCC(=O)OC[CH]O + [H] | 381.9 |
| C-H | C[CH]C(=O)OCCO + [H] | 390.9 |
| C-C | [CH2]C + O=[C]OCCO | 392.4 |
| C-O | [CH2]COC(=O)CC + [OH] | 401.0 |
| C-H | CCC(=O)O[CH]CO + [H] | 415.0 |
| C-O | CC[C]=O + [O]CCO | 418.3 |
| C-H | [CH2]CC(=O)OCCO + [H] | 431.4 |
| O-H | CCC(=O)OCC[O] + [H] | 446.9 |